## Heats of reaction (computed, gas phase, 298.15 K, ±0.017 to 0.05 eV)

| reaction | type | heat of reaction (eV) | ΔG (eV) |
| --- | --- | --- | --- |
| COC1CCN(CO)C(=O)C1 + ClCl → O=C1CC(OCCl)CCN1CO + Cl | chlorination of a saturated carbon | -1.373 | -1.341 |
| COC1CCN(CO)C(=O)C1 + ClCl → COC1(Cl)CCN(CO)C(=O)C1 + Cl | chlorination of a saturated carbon | -1.500 | -1.450 |
| COC1CCN(CO)C(=O)C1 → COC1CCN(C=O)C(=O)C1 + [H][H] | loss of hydrogen from the alcohol | 0.424 | 0.047 |
| NC1(C=NO)CC(C(=O)c2nccnn2)CN1 + CO → COC(O)(c1nccnn1)C1CNC(N)(C=NO)C1 | addition of methanol to the carbonyl group | -0.481 | 0.127 |
| NC1(C=NO)CC(C(=O)c2nccnn2)CN1 + C#N → N#CC(O)(c1nccnn1)C1CNC(N)(C=NO)C1 | addition of hydrogen cyanide to the carbonyl group | -0.557 | -0.019 |
| NC1(C=NO)CC(C(=O)c2nccnn2)CN1 + ClCl → NC1(C=NO)CC(C(=O)c2nncc(Cl)n2)CN1 + Cl | chlorination of the aromatic ring | -1.272 | -1.254 |
| NC1(C=NO)CC(C(=O)c2nccnn2)CN1 + CN → CN=C(c1nccnn1)C1CNC(N)(C=NO)C1 + O | imine formation with methylamine | -0.091 | -0.060 |
| NC1(C=NO)CC(C(=O)c2nccnn2)CN1 + NO → NC1(C=NO)CC(C(=NO)c2nccnn2)CN1 + O | oxime formation | -0.459 | -0.381 |
| NC1(C=NO)CC(C(=O)c2nccnn2)CN1 + O[N+](=O)[O-] → NC1(C=NO)CC(C(=O)c2ncc([N+](=O)[O-])nn2)CN1 + O | nitration of the aromatic ring with nitric acid | -0.905 | -0.845 |
| NC1(C=NO)CC(C(=O)c2nccnn2)CN1 + ClCl → NC1(C=NO)CC(C(=O)c2nccnn2)C(Cl)N1 + Cl | chlorination of a saturated carbon | -1.456 | -1.406 |
| NC1(C=NO)CC(C(=O)c2nccnn2)CN1 + [H][H] → NC1(CNO)CC(C(=O)c2nccnn2)CN1 | hydrogenation of the C=N bond | -0.729 | -0.337 |
| COC(=O)C(N)Br + Cl → COC(=O)C(N)Cl + Br | exchange of bromine for chlorine | 0.115 | 0.114 |
| COC(=O)C(N)Br + N → COC(=O)C(N)N + Br | exchange of bromine for amino | 0.188 | 0.215 |
| COC(=O)C(N)Br + O → CO + NC(Br)C(=O)O | hydrolysis of the C(=O)-O bond | 0.247 | 0.199 |
| COC(=O)C(N)Br + C → COC(C)=O + NCBr | exchange of groups with methane | 0.073 | -0.047 |
| COC(=O)C(N)Br + ClCl → NC(Br)C(=O)OCCl + Cl | chlorination of a saturated carbon | -1.186 | -1.156 |
| COC(=O)C(N)Br + C → CC(N)Br + COC=O | exchange of groups with methane | 0.212 | 0.130 |
| COC(=O)C(N)Br + ClCl → COC(=O)C(N)(Cl)Br + Cl | chlorination of a saturated carbon | -1.008 | -0.975 |
| CS(=O)(=O)CC(N)CO → CS(=O)(=O)CC(N)C=O + [H][H] | loss of hydrogen from the alcohol | 0.839 | 0.465 |
| CS(=O)(=O)CC(N)CO → C=C(N)CS(C)(=O)=O + O | loss of water | 0.089 | -0.397 |
| CS(=O)(=O)CC(N)CO + ClCl → CS(=O)(=O)CC(N)(Cl)CO + Cl | chlorination of a saturated carbon | -1.433 | -1.380 |
| CS(=O)(=O)CC(N)CO + C → CC(N)CS(C)(=O)=O + CO | exchange of groups with methane | 0.287 | 0.200 |
| CS(=O)(=O)CC(N)CO + ClCl → CS(=O)(=O)C(Cl)C(N)CO + Cl | chlorination of a saturated carbon | -1.090 | -1.036 |
| CS(=O)(=O)CC(N)CO + C → CCS(C)(=O)=O + NCCO | exchange of groups with methane | 0.229 | 0.113 |
| NC(C(=O)O)C(=O)NC[N+](=O)[O-] + C → CC(N)C(=O)O + O=CNC[N+](=O)[O-] | exchange of groups with methane | 0.524 | 0.354 |
| NC(C(=O)O)C(=O)NC[N+](=O)[O-] + CO → COC(=O)C(N)C(=O)NC[N+](=O)[O-] + O | esterification with methanol | -0.090 | -0.077 |
| NC(C(=O)O)C(=O)NC[N+](=O)[O-] + C → CC(=O)O + NCC(=O)NC[N+](=O)[O-] | exchange of groups with methane | 0.201 | 0.026 |
| NC(C(=O)O)C(=O)NC[N+](=O)[O-] + O → NC(C(=O)O)C(=O)O + NC[N+](=O)[O-] | hydrolysis of the C(=O)-N bond | 0.305 | 0.230 |
| NC(C(=O)O)C(=O)NC[N+](=O)[O-] + ClCl → NC(Cl)(C(=O)O)C(=O)NC[N+](=O)[O-] + Cl | chlorination of a saturated carbon | -1.092 | -1.064 |
| NC(C(=O)O)C(=O)NC[N+](=O)[O-] + CN → CNC(=O)C(N)C(=O)NC[N+](=O)[O-] + O | condensation of the acid with methylamine | -0.475 | -0.451 |
| NC(C(=O)O)C(=O)NC[N+](=O)[O-] + ClCl → NC(C(=O)O)C(=O)NC(Cl)[N+](=O)[O-] + Cl | chlorination of a saturated carbon | -0.967 | -0.951 |
| NC(C(=O)O)C(=O)NC[N+](=O)[O-] → NCC(=O)NC[N+](=O)[O-] + O=C=O | loss of carbon dioxide | -0.194 | -0.715 |
| CP(C)N1CCCO1 + ClCl → CP(C)N1CC(Cl)CO1 + Cl | chlorination of a saturated carbon | -1.321 | -1.295 |
| CP(C)N1CCCO1 + ClCl → CP(C)N1CCC(Cl)O1 + Cl | chlorination of a saturated carbon | -1.543 | -1.504 |
| CC=Cc1ccc(F)cc1 + O → CCC(O)c1ccc(F)cc1 | addition of water to the C=C bond | -0.326 | 0.174 |
| CC=Cc1ccc(F)cc1 + BrBr → CC(Br)C(Br)c1ccc(F)cc1 | addition of bromine to the C=C bond | -1.135 | -0.614 |
| CC=Cc1ccc(F)cc1 + C=CC=C → CC1CC=CCC1c1ccc(F)cc1 | Diels-Alder reaction with 1,3-butadiene | -1.611 | -0.947 |
| CC=Cc1ccc(F)cc1 + [H][H] → CCCc1ccc(F)cc1 | hydrogenation of the C=C bond | -1.123 | -0.748 |
| CC=Cc1ccc(F)cc1 + Cl → CC(Cl)Cc1ccc(F)cc1 | addition of hydrogen chloride to the C=C bond | -0.589 | -0.111 |
| CC=Cc1ccc(F)cc1 + ClCl → CC=Cc1ccc(F)c(Cl)c1 + Cl | chlorination of the aromatic ring | -1.165 | -1.143 |
| CC=Cc1ccc(F)cc1 + ClCl → Fc1ccc(C=CCCl)cc1 + Cl | chlorination of a saturated carbon | -1.190 | -1.164 |
| CC=Cc1ccc(F)cc1 + O → CC(O)Cc1ccc(F)cc1 | addition of water to the C=C bond | -0.405 | 0.097 |
| O=C(O)c1cccnc1C1CC1 + CO → COC(=O)c1cccnc1C1CC1 + O | esterification with methanol | -0.215 | -0.161 |
| O=C(O)c1cccnc1C1CC1 + ClCl → O=C(O)c1cccnc1C1CC1Cl + Cl | chlorination of a saturated carbon | -1.227 | -1.199 |
| O=C(O)c1cccnc1C1CC1 + ClCl → O=C(O)c1cccnc1C1(Cl)CC1 + Cl | chlorination of a saturated carbon | -1.073 | -1.037 |
| O=C(O)c1cccnc1C1CC1 + O[N+](=O)[O-] → O=C(O)c1c([N+](=O)[O-])ccnc1C1CC1 + O | nitration of the aromatic ring with nitric acid | -1.004 | -0.934 |
| O=C(O)c1cccnc1C1CC1 + [H][H] → CC(C)c1ncccc1C(=O)O | opening of the three-membered ring with hydrogen | -1.530 | -1.181 |
| O=C(O)c1cccnc1C1CC1 → c1ccc(C2CC2)nc1 + O=C=O | loss of carbon dioxide | -0.245 | -0.715 |
| O=C(O)c1cccnc1C1CC1 + C → Cc1cccnc1C1CC1 + O=CO | exchange of groups with methane | 0.307 | 0.212 |
| O=C(O)c1cccnc1C1CC1 + O[N+](=O)[O-] → O=C(O)c1ccc([N+](=O)[O-])nc1C1CC1 + O | nitration of the aromatic ring with nitric acid | -1.235 | -1.178 |
| C#CC=[N+]=[N-] + [H][H] → C=CC=[N+]=[N-] | hydrogenation of the C#C bond to C=C | -1.885 | -1.497 |
| C#CC=[N+]=[N-] + C → C#C + CC=[N+]=[N-] | exchange of groups with methane | 0.381 | 0.349 |
| C#CC=[N+]=[N-] + C → C#CC + C=[N+]=[N-] | exchange of groups with methane | 0.154 | 0.130 |
| C#CC=[N+]=[N-] + O → C#CCO + N#N | exchange of diazo nitrogen for water | -2.293 | -2.268 |
| COC(=O)CCCCCN + ClCl → COC(=O)C(Cl)CCCCN + Cl | chlorination of a saturated carbon | -1.135 | -1.107 |
| COC(=O)CCCCCN + C → CCCCC(=O)OC + CCN | exchange of groups with methane | 0.114 | 0.025 |
| COC(=O)CCCCCN + C → CCCC(=O)OC + CCCN | exchange of groups with methane | 0.120 | 0.029 |
| COC(=O)CCCCCN + ClCl → COC(=O)CCC(Cl)CCN + Cl | chlorination of a saturated carbon | -1.458 | -1.379 |
| COC(=O)CCCCCN + O → CO + NCCCCCC(=O)O | hydrolysis of the C(=O)-O bond | 0.209 | 0.149 |
| CCc1ccc(C(C)(C)C)cc1S + O[N+](=O)[O-] → CCc1ccc(C(C)(C)C)c([N+](=O)[O-])c1S + O | nitration of the aromatic ring with nitric acid | -0.990 | -0.909 |
| CCc1ccc(C(C)(C)C)cc1S + ClCl → CCc1ccc(C(C)(C)CCl)cc1S + Cl | chlorination of a saturated carbon | -1.229 | -1.203 |
| CCc1ccc(C(C)(C)C)cc1S + ClCl → CCc1ccc(C(C)(C)C)c(Cl)c1S + Cl | chlorination of the aromatic ring | -1.082 | -1.051 |
| CCc1ccc(C(C)(C)C)cc1S + ClCl → CCc1c(S)cc(C(C)(C)C)cc1Cl + Cl | chlorination of the aromatic ring | -1.310 | -1.288 |
| CCc1ccc(C(C)(C)C)cc1S + ClCl → CC(C)(C)c1ccc(CCCl)c(S)c1 + Cl | chlorination of a saturated carbon | -1.273 | -1.252 |
| CCc1ccc(C(C)(C)C)cc1S + O[N+](=O)[O-] → CCc1cc([N+](=O)[O-])c(C(C)(C)C)cc1S + O | nitration of the aromatic ring with nitric acid | -1.064 | -1.004 |
| CCc1ccc(C(C)(C)C)cc1S + C → CC + CCc1ccc(C(C)C)cc1S | exchange of groups with methane | 0.186 | 0.090 |